Calculated enthalpies of isomers (gas phase, 298.15 K):

C14H24Si (±3 kJ/mol)

{"isomer": "C[C@@H](CCc1ccccc1)C[Si](C)(C)C", "delta_h_relative_to_the_lowest_isomer_listed_kj_per_mol": 0.0}
{"isomer": "CC(C)(C)[C@@H](c1ccccc1)[Si](C)(C)C", "delta_h_relative_to_the_lowest_isomer_listed_kj_per_mol": 3.0}

C5H6FN3O (±1.9 kJ/mol)

{"isomer": "CC(=O)Nc1cnc(F)[nH]1", "delta_h_relative_to_the_lowest_isomer_listed_kj_per_mol": 0.0}
{"isomer": "O=C(CF)Nc1cnc[nH]1", "delta_h_relative_to_the_lowest_isomer_listed_kj_per_mol": 10.4}
{"isomer": "CC(=O)Cc1n[nH]c(F)n1", "delta_h_relative_to_the_lowest_isomer_listed_kj_per_mol": 68.8}

C12H20N2O (±1 kJ/mol)

{"isomer": "C[C@@H](CCC[C@H]1CCCO1)c1cc[nH]n1", "delta_h_relative_to_the_lowest_isomer_listed_kj_per_mol": 0.0}
{"isomer": "C[C@@H](CCC[C@@H]1CCCO1)c1cc[nH]n1", "delta_h_relative_to_the_lowest_isomer_listed_kj_per_mol": 0.5}